Computed bond dissociation enthalpy by substituent (gas phase, 298.15 K, from a machine-learned potential, ±2 kJ/mol):

substituent: molecule, product, bond dissociation enthalpy (kJ/mol)
- acetoxy: CC(=O)OCC(=O)N(C)CCC#N, CC(=O)OC[C]=O + C[N]CCC#N, 383.2
- cyclopropyl: CN(CCC#N)C(=O)CC1CC1, C[N]CCC#N + O=[C]CC1CC1, 379.5
- 4-nitrophenyl: CN(CCC#N)C(=O)Cc1ccc([N+](=O)[O-])cc1, C[N]CCC#N + O=[C]Cc1ccc([N+](=O)[O-])cc1, 385.2
- H: CC(=O)N(C)CCC#N, C[C]=O + C[N]CCC#N, 381.1
- 4-methylphenyl: Cc1ccc(CC(=O)N(C)CCC#N)cc1, Cc1ccc(C[C]=O)cc1 + C[N]CCC#N, 385.5
- 2-oxopropyl: CC(=O)CCC(=O)N(C)CCC#N, CC(=O)CC[C]=O + C[N]CCC#N, 389.6

- cyclopropyl: COc1cccc(C2CC2)n1, COc1cc[c]c(C2CC2)n1 + [H], 478.9
- cyano: COc1cccc(C#N)n1, COc1cc[c]c(C#N)n1 + [H], 485.1
- methylsulfonyl: COc1cccc(S(C)(=O)=O)n1, COc1cc[c]c(S(C)(=O)=O)n1 + [H], 490.0
- fluoro: COc1cccc(F)n1, COc1cc[c]c(F)n1 + [H], 487.7
- mercapto: COc1cccc(S)n1, COc1cc[c]c(S)n1 + [H], 481.6
- bromo: COc1cccc(Br)n1, COc1cc[c]c(Br)n1 + [H], 484.3
- acetoxy: COc1cccc(OC(C)=O)n1, COc1cc[c]c(OC(C)=O)n1 + [H], 483.2
- phenyl: COc1cccc(-c2ccccc2)n1, COc1cc[c]c(-c2ccccc2)n1 + [H], 473.5
- ethynyl: C#Cc1cccc(OC)n1, C#Cc1[c]ccc(OC)n1 + [H], 482.3
- formyl: COc1cccc(C=O)n1, COc1cc[c]c(C=O)n1 + [H], 486.9
- tert-butyl: COc1cccc(C(C)(C)C)n1, COc1cc[c]c(C(C)(C)C)n1 + [H], 473.9
- acetamido: COc1cccc(NC(C)=O)n1, COc1cc[c]c(NC(C)=O)n1 + [H], 483.4
- acetyl: COc1cccc(C(C)=O)n1, COc1cc[c]c(C(C)=O)n1 + [H], 486.4
- carbamoyl: COc1cccc(C(N)=O)n1, COc1cc[c]c(C(N)=O)n1 + [H], 488.6
- ethyl: CCc1cccc(OC)n1, CCc1[c]ccc(OC)n1 + [H], 478.0
- trifluoromethyl: COc1cccc(C(F)(F)F)n1, COc1cc[c]c(C(F)(F)F)n1 + [H], 484.7
- methylthio: COc1cccc(SC)n1, COc1cc[c]c(SC)n1 + [H], 481.5
- hydroxymethyl: COc1cccc(CO)n1, COc1cc[c]c(CO)n1 + [H], 480.0
- methoxy: COc1cccc(OC)n1, COc1[c]ccc(OC)n1 + [H], 486.1
- hydroxy: COc1cccc(O)n1, COc1cc[c]c(O)n1 + [H], 486.8
- benzyl: COc1cccc(Cc2ccccc2)n1, COc1cc[c]c(Cc2ccccc2)n1 + [H], 477.9
- vinyl: C=Cc1cccc(OC)n1, C=Cc1[c]ccc(OC)n1 + [H], 478.8
- methoxycarbonyl: COC(=O)c1cccc(OC)n1, COC(=O)c1[c]ccc(OC)n1 + [H], 484.7
- dimethylamino: COc1cccc(N(C)C)n1, COc1cc[c]c(N(C)C)n1 + [H], 473.0
- amino: COc1cccc(N)n1, COc1cc[c]c(N)n1 + [H], 479.8
- aminomethyl: COc1cccc(CN)n1, COc1cc[c]c(CN)n1 + [H], 478.4
- isopropyl: COc1cccc(C(C)C)n1, COc1cc[c]c(C(C)C)n1 + [H], 478.1
- nitro: COc1cccc([N+](=O)[O-])n1, COc1cc[c]c([N+](=O)[O-])n1 + [H], 487.9
- chloro: COc1cccc(Cl)n1, COc1cc[c]c(Cl)n1 + [H], 485.2
- carboxy: COc1cccc(C(=O)O)n1, COc1cc[c]c(C(=O)O)n1 + [H], 489.5
- H: COc1ccccn1, COc1cc[c]cn1 + [H], 479.6

- nitro: C=CC(OC(=O)C[N+](=O)[O-])C1CCC1, C=C[C](OC(=O)C[N+](=O)[O-])C1CCC1 + [H], 358.2
- cyanomethyl: C=CC(OC(=O)CCC#N)C1CCC1, C=C[C](OC(=O)CCC#N)C1CCC1 + [H], 355.1
- phenoxy: C=CC(OC(=O)COc1ccccc1)C1CCC1, C=C[C](OC(=O)COc1ccccc1)C1CCC1 + [H], 359.0
- 4-methylphenyl: C=CC(OC(=O)Cc1ccc(C)cc1)C1CCC1, C=C[C](OC(=O)Cc1ccc(C)cc1)C1CCC1 + [H], 353.7
- benzyl: C=CC(OC(=O)CCc1ccccc1)C1CCC1, C=C[C](OC(=O)CCc1ccccc1)C1CCC1 + [H], 353.1
- ethyl: C=CC(OC(=O)CCC)C1CCC1, C=C[C](OC(=O)CCC)C1CCC1 + [H], 353.5
- acetyl: C=CC(OC(=O)CC(C)=O)C1CCC1, C=C[C](OC(=O)CC(C)=O)C1CCC1 + [H], 359.0
- H: C=CC(OC(C)=O)C1CCC1, C=C[C](OC(C)=O)C1CCC1 + [H], 356.2